**Conformers (calculated, isolated molecules, atoms numbered as in the SMILES, hydrogens last, ±0.4 kJ/mol)**

C[N+](C)([O-])CCc1ccc(C(F)(F)F)cc1

{"conformer": "1", "shape": "C1-N2-C5-C6 176°; N2-C5-C6-C7 -162°; C5-C6-C7-C8 -101°; C9-C10-C11-F12 -139°", "delta_e_kj_per_mol": 0.0}
{"conformer": "2", "shape": "C1-N2-C5-C6 177°; N2-C5-C6-C7 -160°; C5-C6-C7-C8 -95°; C9-C10-C11-F12 -148°", "delta_e_kj_per_mol": 0.2}
{"conformer": "3", "shape": "C1-N2-C5-C6 -86°; N2-C5-C6-C7 69°; C5-C6-C7-C8 -106°; C9-C10-C11-F12 -71°", "delta_e_kj_per_mol": 1.9}
{"conformer": "4", "shape": "C1-N2-C5-C6 -172°; N2-C5-C6-C7 125°; C5-C6-C7-C8 114°; C9-C10-C11-F12 -70°", "delta_e_kj_per_mol": 2.1}
{"conformer": "5", "shape": "C1-N2-C5-C6 61°; N2-C5-C6-C7 180°; C5-C6-C7-C8 89°; C9-C10-C11-F12 89°", "delta_e_kj_per_mol": 9.4}

C[N+](C)([O-])CCc1ccc(F)cc1

{"conformer": "1", "shape": "C1-N2-C5-C6 -63°; N2-C5-C6-C7 -165°; C5-C6-C7-C8 -94°", "delta_e_kj_per_mol": 0.0}
{"conformer": "2", "shape": "C1-N2-C5-C6 -176°; N2-C5-C6-C7 157°; C5-C6-C7-C8 105°", "delta_e_kj_per_mol": 0.1}
{"conformer": "3", "shape": "C1-N2-C5-C6 -156°; N2-C5-C6-C7 -70°; C5-C6-C7-C8 -74°", "delta_e_kj_per_mol": 1.9}
{"conformer": "4", "shape": "C1-N2-C5-C6 69°; N2-C5-C6-C7 123°; C5-C6-C7-C8 -66°", "delta_e_kj_per_mol": 2.6}
{"conformer": "5", "shape": "C1-N2-C5-C6 -61°; N2-C5-C6-C7 -180°; C5-C6-C7-C8 -89°", "delta_e_kj_per_mol": 8.2}